**Conformers, computed (isolated molecules, atoms numbered as in the SMILES, hydrogens last, ±0.004 eV)**

**CN[C@@]1(CO)[C@H](Br)SC1(O)O**

conformer,shape,relative energy (eV)
1,C1-N2-C3-C4 -80°; N2-C3-C4-O5 -56°; C3-C4-O5-H18 46°; S8-C9-O10-H20 -116°; S8-C9-O11-H21 -91°; hydrogen bond N2-H···O11 2.12 Å; hydrogen bond O5-H···N2 2.19 Å; hydrogen bond O10-H···O5 1.82 Å,0.000
2,C1-N2-C3-C4 -81°; N2-C3-C4-O5 -52°; C3-C4-O5-H18 -70°; S8-C9-O10-H20 113°; S8-C9-O11-H21 113°; hydrogen bond N2-H···O5 2.28 Å; hydrogen bond O5-H···O11 2.06 Å; hydrogen bond O10-H···N2 1.91 Å,0.004
3,C1-N2-C3-C4 -36°; N2-C3-C4-O5 -52°; C3-C4-O5-H18 -64°; S8-C9-O10-H20 97°; S8-C9-O11-H21 147°; hydrogen bond O5-H···O10 2.03 Å; hydrogen bond O11-H···N2 2.14 Å,0.173
4,C1-N2-C3-C4 58°; N2-C3-C4-O5 -80°; C3-C4-O5-H18 -174°; S8-C9-O10-H20 -82°; S8-C9-O11-H21 -98°; hydrogen bond O11-H···O5 1.78 Å,0.208
5,C1-N2-C3-C4 -68°; N2-C3-C4-O5 -61°; C3-C4-O5-H18 -176°; S8-C9-O10-H20 -114°; S8-C9-O11-H21 -101°; hydrogen bond O10-H···O5 1.80 Å,0.225

**CN[C@@]1(CO)[C@@H](CS(C)(=O)=O)CC[C@@H]1NCC(=O)OC**

conformer,shape,relative energy (eV)
1,C1-N2-C3-C4 -55°; N2-C3-C4-O5 -55°; C3-C4-O5-H27 -50°; C3-C6-C7-S8 -167°; C6-C7-S8-C9 71°; hydrogen bond O5-H···N15 1.99 Å,0.000
2,C1-N2-C3-C4 83°; N2-C3-C4-O5 -63°; C3-C4-O5-H27 159°; C3-C6-C7-S8 -68°; C6-C7-S8-C9 -164°; hydrogen bond N2-H···O11 2.25 Å,0.085
3,C1-N2-C3-C4 56°; N2-C3-C4-O5 163°; C3-C4-O5-H27 62°; C3-C6-C7-S8 179°; C6-C7-S8-C9 165°; hydrogen bond O5-H···N15 2.04 Å,0.086
4,C1-N2-C3-C4 67°; N2-C3-C4-O5 156°; C3-C4-O5-H27 -86°; C3-C6-C7-S8 -64°; C6-C7-S8-C9 -160°; hydrogen bond N2-H···O11 2.19 Å; hydrogen bond O5-H···O10 2.03 Å,0.140
5,C1-N2-C3-C4 68°; N2-C3-C4-O5 50°; C3-C4-O5-H27 -37°; C3-C6-C7-S8 -176°; C6-C7-S8-C9 164°; hydrogen bond O5-H···N2 2.10 Å,0.141

**CN[C@@]1(CO)[C@@H](CS(C)(=O)=O)CC[C@H]1NCC(=O)OC**

conformer,shape,relative energy (eV)
1,C1-N2-C3-C4 -74°; N2-C3-C4-O5 -49°; C3-C4-O5-H27 34°; C3-C6-C7-S8 -144°; C6-C7-S8-C9 -63°; hydrogen bond N2-H···N15 2.21 Å; hydrogen bond O5-H···N2 2.08 Å,0.000
2,C1-N2-C3-C4 -60°; N2-C3-C4-O5 76°; C3-C4-O5-H27 76°; C3-C6-C7-S8 -161°; C6-C7-S8-C9 174°; hydrogen bond N15-H···N2 2.11 Å,0.013
3,C1-N2-C3-C4 64°; N2-C3-C4-O5 50°; C3-C4-O5-H27 -31°; C3-C6-C7-S8 -173°; C6-C7-S8-C9 170°; hydrogen bond O5-H···N2 2.12 Å,0.044
4,C1-N2-C3-C4 -41°; N2-C3-C4-O5 -53°; C3-C4-O5-H27 -41°; C3-C6-C7-S8 -166°; C6-C7-S8-C9 174°; hydrogen bond O5-H···N15 2.05 Å,0.076
5,C1-N2-C3-C4 -75°; N2-C3-C4-O5 -51°; C3-C4-O5-H27 32°; C3-C6-C7-S8 -144°; C6-C7-S8-C9 -60°; hydrogen bond N2-H···N15 2.22 Å; hydrogen bond O5-H···N2 2.09 Å,0.100

**CN[C@@]1(CO)[C@H](CS(C)(=O)=O)CC[C@@H]1NCC(=O)OC**

conformer,shape,relative energy (eV)
1,C1-N2-C3-C4 -173°; N2-C3-C4-O5 57°; C3-C4-O5-H27 -155°; C3-C6-C7-S8 165°; C6-C7-S8-C9 -175°,0.000
2,C1-N2-C3-C4 78°; N2-C3-C4-O5 53°; C3-C4-O5-H27 -39°; C3-C6-C7-S8 167°; C6-C7-S8-C9 -73°; hydrogen bond O5-H···N2 2.12 Å,0.153
3,C1-N2-C3-C4 -169°; N2-C3-C4-O5 -57°; C3-C4-O5-H27 -57°; C3-C6-C7-S8 77°; C6-C7-S8-C9 172°; hydrogen bond O5-H···N15 1.97 Å,0.201
4,C1-N2-C3-C4 -85°; N2-C3-C4-O5 -54°; C3-C4-O5-H27 37°; C3-C6-C7-S8 160°; C6-C7-S8-C9 77°; hydrogen bond O5-H···N2 2.19 Å; hydrogen bond N15-H···O5 2.20 Å,0.230
5,C1-N2-C3-C4 52°; N2-C3-C4-O5 -86°; C3-C4-O5-H27 60°; C3-C6-C7-S8 165°; C6-C7-S8-C9 -172°; hydrogen bond N15-H···O5 2.17 Å,0.235

**CN[C@@]1(CO)[C@H](CS(C)(=O)=O)CC[C@H]1NCC(=O)OC**

conformer,shape,relative energy (eV)
1,C1-N2-C3-C4 68°; N2-C3-C4-O5 42°; C3-C4-O5-H27 -27°; C3-C6-C7-S8 169°; C6-C7-S8-C9 -69°; hydrogen bond O5-H···N2 2.07 Å,0.000
2,C1-N2-C3-C4 -81°; N2-C3-C4-O5 -53°; C3-C4-O5-H27 38°; C3-C6-C7-S8 161°; C6-C7-S8-C9 -179°; hydrogen bond N2-H···N15 2.12 Å; hydrogen bond O5-H···N2 2.13 Å,0.056
3,C1-N2-C3-C4 -80°; N2-C3-C4-O5 -54°; C3-C4-O5-H27 39°; C3-C6-C7-S8 165°; C6-C7-S8-C9 -73°; hydrogen bond N2-H···N15 2.14 Å; hydrogen bond O5-H···N2 2.16 Å,0.095
4,C1-N2-C3-C4 -70°; N2-C3-C4-O5 174°; C3-C4-O5-H27 -176°; C3-C6-C7-S8 149°; C6-C7-S8-C9 63°; hydrogen bond N15-H···N2 2.06 Å,0.104
5,C1-N2-C3-C4 23°; N2-C3-C4-O5 -72°; C3-C4-O5-H27 -11°; C3-C6-C7-S8 166°; C6-C7-S8-C9 -171°; hydrogen bond O5-H···N15 2.04 Å,0.172

**CN[C@@]1(CO)C[C@@H](OCc2nncs2)[C@@H](C(=O)OC)N1C(C)C**

conformer,shape,relative energy (eV)
1,C1-N2-C3-C4 179°; N2-C3-C4-O5 57°; C3-C4-O5-H30 -39°; C6-C7-O8-C9 -164°; C7-O8-C9-C10 -175°; hydrogen bond O5-H···N2 2.21 Å,0.000
2,C1-N2-C3-C4 -178°; N2-C3-C4-O5 57°; C3-C4-O5-H30 -40°; C6-C7-O8-C9 -67°; C7-O8-C9-C10 -169°; hydrogen bond O5-H···N2 2.22 Å,0.125
3,C1-N2-C3-C4 177°; N2-C3-C4-O5 -178°; C3-C4-O5-H30 -176°; C6-C7-O8-C9 -158°; C7-O8-C9-C10 72°,0.139
4,C1-N2-C3-C4 171°; N2-C3-C4-O5 179°; C3-C4-O5-H30 58°; C6-C7-O8-C9 -98°; C7-O8-C9-C10 62°,0.193
5,C1-N2-C3-C4 -72°; N2-C3-C4-O5 -42°; C3-C4-O5-H30 27°; C6-C7-O8-C9 -169°; C7-O8-C9-C10 69°; hydrogen bond O5-H···N2 2.03 Å,0.200